Reaction enthalpies from bond strengths, calculated (gas phase, 298.15 K, bond dissociation enthalpies in kJ/mol, machine-learned potential, ±2 kJ/mol):

C=CCNC(=O)c1cccc(N)c1 + OO -> C=C(O)CNC(=O)c1cccc(N)c1 + O; broken C-H in C=CCNC(=O)c1cccc(N)c1 457, O-O in OO 210; formed C-O in C=C(O)CNC(=O)c1cccc(N)c1 478, H-O in O 496; ΔH 667 - 974 = -307 kJ/mol

NCC(O)CS + N -> NCC(N)(O)CS + [H][H]; broken C-H in NCC(O)CS 379, N-H in N 449; formed C-N in NCC(N)(O)CS 357, H-H in [H][H] 435; ΔH 828 - 792 = 36 kJ/mol